Computed conformers (isolated molecules, atoms numbered as in the SMILES, hydrogens last, ±0.004 eV)

**O=C(CO)OO**

conformer	shape	relative energy (eV)
1	O1-C2-C3-O4 17°; C2-C3-O4-H9 -24°; O1-C2-O5-O6 2°; C2-O5-O6-H10 -2°; hydrogen bond O4-H···O1 2.21 Å; hydrogen bond O6-H···O1 1.87 Å	0.000
2	O1-C2-C3-O4 -167°; C2-C3-O4-H9 -56°; O1-C2-O5-O6 -1°; C2-O5-O6-H10 1°; hydrogen bond O6-H···O1 1.85 Å	0.074
3	O1-C2-C3-O4 -180°; C2-C3-O4-H9 180°; O1-C2-O5-O6 0°; C2-O5-O6-H10 0°; hydrogen bond O6-H···O1 1.84 Å	0.155
4	O1-C2-C3-O4 0°; C2-C3-O4-H9 0°; O1-C2-O5-O6 178°; C2-O5-O6-H10 132°; hydrogen bond O4-H···O1 2.07 Å	0.180

**O=C(CS)OO**

conformer	shape	relative energy (eV)
1	O1-C2-C3-S4 -67°; C2-C3-S4-H9 59°; O1-C2-O5-O6 1°; C2-O5-O6-H10 0°; hydrogen bond O6-H···O1 1.85 Å	0.000
2	O1-C2-C3-S4 93°; C2-C3-S4-H9 68°; O1-C2-O5-O6 -2°; C2-O5-O6-H10 1°; hydrogen bond O6-H···O1 1.85 Å	0.021
3	O1-C2-C3-S4 -2°; C2-C3-S4-H9 -179°; O1-C2-O5-O6 0°; C2-O5-O6-H10 0°; hydrogen bond O6-H···O1 1.85 Å	0.088
4	O1-C2-C3-S4 -22°; C2-C3-S4-H9 -174°; O1-C2-O5-O6 -2°; C2-O5-O6-H10 2°; hydrogen bond O6-H···O1 1.86 Å	0.088
5	O1-C2-C3-S4 -106°; C2-C3-S4-H9 62°; O1-C2-O5-O6 -176°; C2-O5-O6-H10 -92°	0.211

**O=C(Cc1ccccc1)OO**

conformer	shape	relative energy (eV)
1	O1-C2-C3-C4 -74°; C2-C3-C4-C5 -102°; O1-C2-O10-O11 1°; C2-O10-O11-H19 0°; hydrogen bond O11-H···O1 1.84 Å	0.000
2	O1-C2-C3-C4 75°; C2-C3-C4-C5 -82°; O1-C2-O10-O11 -1°; C2-O10-O11-H19 1°; hydrogen bond O11-H···O1 1.84 Å	0.001
3	O1-C2-C3-C4 176°; C2-C3-C4-C5 -91°; O1-C2-O10-O11 0°; C2-O10-O11-H19 0°; hydrogen bond O11-H···O1 1.83 Å	0.054
4	O1-C2-C3-C4 -104°; C2-C3-C4-C5 55°; O1-C2-O10-O11 -177°; C2-O10-O11-H19 -102°	0.244

**O=C(Cc1cccs1)OO**

conformer	shape	relative energy (eV)
1	O1-C2-C3-C4 -69°; C2-C3-C4-C5 -112°; O1-C2-O9-O10 0°; C2-O9-O10-H16 0°; hydrogen bond O10-H···O1 1.84 Å	0.000
2	O1-C2-C3-C4 71°; C2-C3-C4-C5 103°; O1-C2-O9-O10 -1°; C2-O9-O10-H16 0°; hydrogen bond O10-H···O1 1.85 Å	0.001
3	O1-C2-C3-C4 77°; C2-C3-C4-C5 -96°; O1-C2-O9-O10 -1°; C2-O9-O10-H16 0°; hydrogen bond O10-H···O1 1.85 Å	0.007
4	O1-C2-C3-C4 -71°; C2-C3-C4-C5 83°; O1-C2-O9-O10 1°; C2-O9-O10-H16 0°; hydrogen bond O10-H···O1 1.85 Å	0.008

**C=CCCC(=O)OOC(C)=O**

conformer	shape	relative energy (eV)
1	C1-C2-C3-C4 -119°; C2-C3-C4-C5 -65°; C3-C4-C5-O6 -54°; C4-C5-O7-O8 179°; C5-O7-O8-C9 79°	0.000
2	C1-C2-C3-C4 -116°; C2-C3-C4-C5 -66°; C3-C4-C5-O6 -20°; C4-C5-O7-O8 178°; C5-O7-O8-C9 -78°	0.012
3	C1-C2-C3-C4 4°; C2-C3-C4-C5 -72°; C3-C4-C5-O6 -29°; C4-C5-O7-O8 175°; C5-O7-O8-C9 82°	0.012
4	C1-C2-C3-C4 -114°; C2-C3-C4-C5 68°; C3-C4-C5-O6 -91°; C4-C5-O7-O8 -176°; C5-O7-O8-C9 80°	0.031

**CC#CCC(=O)OOC(C)=O**

conformer	shape	relative energy (eV)
1	C3-C4-C5-O6 21°; C4-C5-O7-O8 -175°; C5-O7-O8-C9 77°; O7-O8-C9-C10 -177°	0.000
2	C3-C4-C5-O6 -131°; C4-C5-O7-O8 178°; C5-O7-O8-C9 -79°; O7-O8-C9-C10 177°	0.013
3	C3-C4-C5-O6 -134°; C4-C5-O7-O8 178°; C5-O7-O8-C9 -79°; O7-O8-C9-C10 178°	0.015
4	C3-C4-C5-O6 -109°; C4-C5-O7-O8 -180°; C5-O7-O8-C9 79°; O7-O8-C9-C10 -178°	0.032
5	C3-C4-C5-O6 -114°; C4-C5-O7-O8 179°; C5-O7-O8-C9 80°; O7-O8-C9-C10 179°	0.039